Calculated geometry of CC(C)[C@H]1CC[C@@H]2CCNC[C@H]2C1, C12H23N (isolated molecules, Å, at the energy minimum)

36
CC(C)[C@H]1CC[C@@H]2CCNC[C@H]2C1 C12H23N
C -0.41 1.58 3.54
C 0.45 0.66 2.68
C 0.78 -0.60 3.47
C -0.21 0.33 1.33
C -0.56 1.59 0.54
C -1.17 1.29 -0.82
C -0.27 0.38 -1.65
C -0.85 0.06 -3.02
C 0.06 -0.89 -3.78
N 0.25 -2.11 -2.99
C 0.90 -1.82 -1.72
C 0.03 -0.90 -0.88
C 0.66 -0.59 0.47
H -0.55 2.56 3.08
H 0.05 1.73 4.51
H -1.39 1.13 3.70
H 1.39 1.18 2.46
H 1.18 -0.34 4.45
H -0.12 -1.20 3.63
H 1.52 -1.23 2.98
H -1.15 -0.20 1.55
H -1.25 2.22 1.11
H 0.36 2.18 0.40
H -2.14 0.78 -0.68
H -1.37 2.21 -1.36
H 0.69 0.90 -1.80
H -1.83 -0.41 -2.90
H -0.99 0.98 -3.60
H -0.38 -1.17 -4.74
H 1.01 -0.39 -3.98
H 0.79 -2.78 -3.51
H 1.88 -1.33 -1.86
H 1.08 -2.76 -1.19
H -0.92 -1.42 -0.72
H 0.85 -1.53 0.99
H 1.63 -0.11 0.31

Rotational constants (GHz): 1.752, 0.429, 0.359